**Computed electron affinities of radicals (gas phase, 298.15 K, machine-learned potential, ±0.5 kcal/mol)**

| radical | anion | electron affinity (kcal/mol) |
| --- | --- | --- |
| C=CCOC(=O)[CH]NC(C)=O | C=CCOC(=O)[CH-]NC(C)=O | 39.9 |
| C=CCOC(=O)C[N]C(C)=O | C=CCOC(=O)C[N-]C(C)=O | 68.7 |
| [CH2]C(=O)NCC(=O)OCC=C | C=CCOC(=O)CNC([CH2-])=O | 41.8 |
| O=C1C=CC=C[C]1Cc1ccccc1 | O=c1cccc[c-]1Cc1ccccc1 | 56.3 |